Bond dissociation enthalpies (calculated, isolated molecules, 298.15 K, from a machine-learned potential, ±0.02 eV):

NNC1COC(CO)C1:

| bond | radicals formed | bond dissociation enthalpy (eV) |
| --- | --- | --- |
| O-H | NNC1COC(C[O])C1 + hydrogen atom ([H]) | 4.690 |
| C-H | NNC1[CH]C(CO)OC1 + hydrogen atom ([H]) | 4.369 |
| C-O | [CH2]C1CC(NN)CO1 + hydroxyl radical ([OH]) | 4.230 |
| C-H | NNC1CO[C](CO)C1 + hydrogen atom ([H]) | 4.088 |
| C-H | NN[C]1COC(CO)C1 + hydrogen atom ([H]) | 4.077 |
| C-H | NNC1[CH]OC(CO)C1 + hydrogen atom ([H]) | 4.065 |
| C-H | NNC1COC([CH]O)C1 + hydrogen atom ([H]) | 4.032 |
| C-C | NNC1C[CH]OC1 + [CH2]O | 3.726 |
| N-H | [NH]NC1COC(CO)C1 + hydrogen atom ([H]) | 3.571 |
| N-H | N[N]C1COC(CO)C1 + hydrogen atom ([H]) | 3.509 |
| C-N | [NH]N + OCC1C[CH]CO1 | 2.914 |
| N-N | amino radical ([NH2]) + [NH]C1COC(CO)C1 | 2.850 |

NNC1COSC1:

| bond | radicals formed | bond dissociation enthalpy (eV) |
| --- | --- | --- |
| C-H | NNC1[CH]OSC1 + hydrogen atom ([H]) | 4.182 |
| C-H | NN[C]1COSC1 + hydrogen atom ([H]) | 4.037 |
| C-H | NNC1[CH]SOC1 + hydrogen atom ([H]) | 3.917 |
| N-H | [NH]NC1COSC1 + hydrogen atom ([H]) | 3.533 |
| N-H | N[N]C1COSC1 + hydrogen atom ([H]) | 3.426 |
| C-N | [NH]N + [CH]1COSC1 | 2.911 |
| N-N | amino radical ([NH2]) + [NH]C1COSC1 | 2.839 |

NNC1CSCCCN1:

| bond | radicals formed | bond dissociation enthalpy (eV) |
| --- | --- | --- |
| C-H | NNC1CSC[CH]CN1 + hydrogen atom ([H]) | 4.204 |
| N-H | NNC1CSCCC[N]1 + hydrogen atom ([H]) | 4.081 |
| C-H | NNC1CS[CH]CCN1 + hydrogen atom ([H]) | 4.079 |
| C-H | NNC1CSCC[CH]N1 + hydrogen atom ([H]) | 4.028 |
| C-H | NNC1[CH]SCCCN1 + hydrogen atom ([H]) | 4.004 |
| C-H | NN[C]1CSCCCN1 + hydrogen atom ([H]) | 3.869 |
| N-H | [NH]NC1CSCCCN1 + hydrogen atom ([H]) | 3.532 |
| N-H | N[N]C1CSCCCN1 + hydrogen atom ([H]) | 3.417 |
| N-N | amino radical ([NH2]) + [NH]C1CSCCCN1 | 2.850 |
| C-N | [NH]N + [CH]1CSCCCN1 | 2.665 |